**Reaction enthalpies from bond strengths (calculated, isolated molecules, 298.15 K, bond dissociation enthalpies in kcal/mol, machine-learned potential, ±0.5 kcal/mol)**

COC(=O)CS(=O)(=O)NCN + S -> COC(=O)S + CS(=O)(=O)NCN: ΔH 1.3 kcal/mol
  broken: C-C in COC(=O)CS(=O)(=O)NCN 95.4, S-H in S 90.9
  formed: C-S in COC(=O)S 79.3, C-H in CS(=O)(=O)NCN 105.7

NCc1ncc(F)cn1 + F -> FF + NCc1ncccn1: ΔH 108.3 kcal/mol
  broken: F-C in NCc1ncc(F)cn1 124.9, F-H in F 136.3
  formed: F-F in FF 38.3, C-H in NCc1ncccn1 114.6

CC(=O)NCNC(=O)OCS + [H][H] -> CC(=O)NCNC=O + OCS: ΔH 3.4 kcal/mol
  broken: C-O in CC(=O)NCNC(=O)OCS 99.8, H-H in [H][H] 104.1
  formed: C-H in CC(=O)NCNC=O 94.9, O-H in OCS 105.6

CN(C)c1cnc(C#N)cn1 + [H][H] -> N#Cc1cnccn1 + CNC: ΔH 2.0 kcal/mol
  broken: C-N in CN(C)c1cnc(C#N)cn1 100.2, H-H in [H][H] 104.1
  formed: C-H in N#Cc1cnccn1 108.5, N-H in CNC 93.8

Nc1ccc(C2CCC=C2C(F)F)cc1 + [H][H] -> Nc1ccccc1 + FC(F)C1=CCCC1: ΔH -6.2 kcal/mol
  broken: C-C in Nc1ccc(C2CCC=C2C(F)F)cc1 89.9, H-H in [H][H] 104.1
  formed: C-H in Nc1ccccc1 113.6, C-H in FC(F)C1=CCCC1 86.6